# Calculated enthalpies of homolysis (gas phase, 298.15 K, from a machine-learned potential, ±2 kJ/mol)

## C=CCCC(=O)OC(=O)CC(F)F

bond: radicals formed; enthalpy of homolysis (kJ/mol)
- C-C: vinyl radical, [CH]=C + [CH2]CC(=O)OC(=O)CC(F)F; 421
- C-C: allyl radical, [CH2]C=C + [CH2]C(=O)OC(=O)CC(F)F; 298
- C-C: [CH2]CC=C + O=[C]OC(=O)CC(F)F; 382
- C-O: C=CCC[C]=O + [O]C(=O)CC(F)F; 382
- C-O: C=CCCC([O])=O + O=[C]CC(F)F; 380
- C-C: C=CCCC(=O)O[C]=O + [CH2]C(F)F; 376
- C-C: [CH2]C(=O)OC(=O)CCC=C + F[CH]F; 374
- C-F: C=CCCC(=O)OC(=O)C[CH]F + fluorine atom, [F]; 505
- C-H: [CH]=CCCC(=O)OC(=O)CC(F)F + hydrogen atom, [H]; 468
- C-H: C=[C]CCC(=O)OC(=O)CC(F)F + hydrogen atom, [H]; 454
- C-H: C=C[CH]CC(=O)OC(=O)CC(F)F + hydrogen atom, [H]; 359
- C-H: C=CC[CH]C(=O)OC(=O)CC(F)F + hydrogen atom, [H]; 391
- C-H: C=CCCC(=O)OC(=O)[CH]C(F)F + hydrogen atom, [H]; 407
- C-H: C=CCCC(=O)OC(=O)C[C](F)F + hydrogen atom, [H]; 431

## C=CCCC(=O)OC(=O)CNC(C)=O

- C-C: vinyl radical, [CH]=C + [CH2]CC(=O)OC(=O)CNC(C)=O; 422
- C-C: allyl radical, [CH2]C=C + [CH2]C(=O)OC(=O)CNC(C)=O; 297
- C-C: [CH2]CC=C + CC(=O)NCC(=O)O[C]=O; 384
- C-O: C=CCC[C]=O + CC(=O)NCC([O])=O; 384
- C-O: C=CCCC([O])=O + CC(=O)NC[C]=O; 382
- C-C: C=CCCC(=O)O[C]=O + [CH2]NC(C)=O; 349
- C-N: [CH2]C(=O)OC(=O)CCC=C + CC([NH])=O; 382
- C-N: C=CCCC(=O)OC(=O)C[NH] + acetyl radical, C[C]=O; 406
- C-C: C=CCCC(=O)OC(=O)CN[C]=O + methyl radical, [CH3]; 379
- C-H: [CH]=CCCC(=O)OC(=O)CNC(C)=O + hydrogen atom, [H]; 462
- C-H: C=[C]CCC(=O)OC(=O)CNC(C)=O + hydrogen atom, [H]; 452
- C-H: C=C[CH]CC(=O)OC(=O)CNC(C)=O + hydrogen atom, [H]; 362
- C-H: C=CC[CH]C(=O)OC(=O)CNC(C)=O + hydrogen atom, [H]; 390
- C-H: C=CCCC(=O)OC(=O)[CH]NC(C)=O + hydrogen atom, [H]; 347
- N-H: C=CCCC(=O)OC(=O)C[N]C(C)=O + hydrogen atom, [H]; 458
- C-H: [CH2]C(=O)NCC(=O)OC(=O)CCC=C + hydrogen atom, [H]; 414